Calculated reaction thermochemistry (isolated molecules, 298.15 K, ±1.5 to 5 kJ/mol)

| reaction | type | heat of reaction (kJ/mol) | ΔG (kJ/mol) |
| --- | --- | --- | --- |
| OCc1cccc(CCS)c1 + chlorine, ClCl ⇌ OCc1ccc(Cl)c(CCS)c1 + hydrogen chloride, Cl | chlorination of the aromatic ring | -125.1 | -122.3 |
| OCc1cccc(CCS)c1 + chlorine, ClCl ⇌ OCc1cc(CCS)ccc1Cl + hydrogen chloride, Cl | chlorination of the aromatic ring | -123.2 | -120.2 |
| OCc1cccc(CCS)c1 + nitric acid, O[N+](=O)[O-] ⇌ O=[N+]([O-])c1cc(CO)cc(CCS)c1 + water, O | nitration of the aromatic ring with nitric acid | -125.8 | -120.0 |
| OCc1cccc(CCS)c1 + nitric acid, O[N+](=O)[O-] ⇌ O=[N+]([O-])c1ccc(CCS)cc1CO + water, O | nitration of the aromatic ring with nitric acid | -122.4 | -114.9 |
| OCc1cccc(CCS)c1 + chlorine, ClCl ⇌ OC(Cl)c1cccc(CCS)c1 + hydrogen chloride, Cl | chlorination of a saturated carbon | -138.4 | -134.2 |
| OCc1cccc(CCS)c1 + methane, C ⇌ methanol, CO + Cc1cccc(CCS)c1 | exchange of groups with methane | 19.4 | 8.9 |
| OCc1cccc(CCS)c1 ⇌ O=Cc1cccc(CCS)c1 + hydrogen, [H][H] | loss of hydrogen from the alcohol | 57.6 | 22.8 |
| OCc1cccc(CCS)c1 + chlorine, ClCl ⇌ OCc1cccc(C(Cl)CS)c1 + hydrogen chloride, Cl | chlorination of a saturated carbon | -123.0 | -120.7 |
| COP(=O)(CCC(C)C)OC + water, O ⇌ methanol, CO + COP(=O)(O)CCC(C)C | hydrolysis of the phosphate | 9.3 | 6.1 |
| COP(=O)(CCC(C)C)OC + methane, C ⇌ CCC(C)C + COP(C)(=O)OC | exchange of groups with methane | 7.8 | -2.0 |
| COP(=O)(CCC(C)C)OC + chlorine, ClCl ⇌ COP(=O)(CCC(C)(C)Cl)OC + hydrogen chloride, Cl | chlorination of a saturated carbon | -142.5 | -136.1 |
| COP(=O)(CCC(C)C)OC + chlorine, ClCl ⇌ COP(=O)(CCC(C)C)OCCl + hydrogen chloride, Cl | chlorination of a saturated carbon | -128.6 | -122.8 |
| COP(=O)(CCC(C)C)OC + methane, C ⇌ ethane, CC + CCCCP(=O)(OC)OC | exchange of groups with methane | 17.2 | 11.4 |
| N#CC=Cc1c(F)nc(CCCC2CCC2F)c2[nH]cnc12 + methane, C ⇌ CCC1CCC1F + CCc1nc(F)c(C=CC#N)c2nc[nH]c12 | exchange of groups with methane | 33.2 | 15.4 |
| N#CC=Cc1c(F)nc(CCCC2CCC2F)c2[nH]cnc12 + chlorine, ClCl ⇌ N#CC=Cc1c(F)nc(CCCC2CC(Cl)C2F)c2[nH]cnc12 + hydrogen chloride, Cl | chlorination of a saturated carbon | -97.4 | -94.6 |
| N#CC=Cc1c(F)nc(CCCC2CCC2F)c2[nH]cnc12 + water, O ⇌ N#CCC(O)c1c(F)nc(CCCC2CCC2F)c2[nH]cnc12 | addition of water to the C=C bond | -16.4 | 34.2 |
| N#CC=Cc1c(F)nc(CCCC2CCC2F)c2[nH]cnc12 + methane, C ⇌ CC1CCC1F + CCCc1nc(F)c(C=CC#N)c2nc[nH]c12 | exchange of groups with methane | 32.3 | 15.4 |
| N#CC=Cc1c(F)nc(CCCC2CCC2F)c2[nH]cnc12 + hydrogen, [H][H] ⇌ N#CC=Cc1c(F)nc(CCCCCCCF)c2[nH]cnc12 | opening of the four-membered ring with hydrogen | -98.6 | -72.0 |
| N#CC=Cc1c(F)nc(CCCC2CCC2F)c2[nH]cnc12 + hydrogen chloride, Cl ⇌ N#CC(Cl)Cc1c(F)nc(CCCC2CCC2F)c2[nH]cnc12 | addition of hydrogen chloride to the C=C bond | -16.9 | 28.5 |
| N#CC=Cc1c(F)nc(CCCC2CCC2F)c2[nH]cnc12 + 1,3-butadiene, C=CC=C ⇌ N#CC1CC=CCC1c1c(F)nc(CCCC2CCC2F)c2[nH]cnc12 | Diels-Alder reaction with 1,3-butadiene | -133.8 | -73.5 |
| N#CC=Cc1c(F)nc(CCCC2CCC2F)c2[nH]cnc12 + water, O ⇌ NC(=O)C=Cc1c(F)nc(CCCC2CCC2F)c2[nH]cnc12 | addition of water to the C≡N bond | -59.9 | -10.8 |
| C=C(C)c1cc(S(C)(=O)=O)[nH]n1 + hydrogen, [H][H] ⇌ CC(C)c1cc(S(C)(=O)=O)[nH]n1 | hydrogenation of the C=C bond | -110.2 | -74.1 |
| C=C(C)c1cc(S(C)(=O)=O)[nH]n1 + chlorine, ClCl ⇌ C=C(CCl)c1cc(S(C)(=O)=O)[nH]n1 + hydrogen chloride, Cl | chlorination of a saturated carbon | -110.6 | -107.2 |
| C=C(C)c1cc(S(C)(=O)=O)[nH]n1 + water, O ⇌ CC(CO)c1cc(S(C)(=O)=O)[nH]n1 | addition of water to the C=C bond | -25.4 | 23.6 |
| C=C(C)c1cc(S(C)(=O)=O)[nH]n1 + chlorine, ClCl ⇌ C=C(C)c1cc(S(=O)(=O)CCl)[nH]n1 + hydrogen chloride, Cl | chlorination of a saturated carbon | -95.7 | -92.6 |
| C=C(C)c1cc(S(C)(=O)=O)[nH]n1 + 1,3-butadiene, C=CC=C ⇌ CC1(c2cc(S(C)(=O)=O)[nH]n2)CC=CCC1 | Diels-Alder reaction with 1,3-butadiene | -155.3 | -90.0 |
| C=C(C)c1cc(S(C)(=O)=O)[nH]n1 + hydrogen bromide, Br ⇌ CC(C)(Br)c1cc(S(C)(=O)=O)[nH]n1 | addition of hydrogen bromide to the C=C bond | -65.3 | -18.0 |
| C=C(C)c1cc(S(C)(=O)=O)[nH]n1 + methane, C ⇌ C=Cc1cc(S(C)(=O)=O)[nH]n1 + ethane, CC | exchange of groups with methane | 25.7 | 21.5 |
| C=C(C)c1cc(S(C)(=O)=O)[nH]n1 + hydrogen bromide, Br ⇌ CC(CBr)c1cc(S(C)(=O)=O)[nH]n1 | addition of hydrogen bromide to the C=C bond | -55.7 | -9.4 |
| Oc1ccncc1 + nitric acid, O[N+](=O)[O-] ⇌ O=[N+]([O-])c1cnccc1O + water, O | nitration of the aromatic ring with nitric acid | -133.4 | -125.7 |
| Oc1ccncc1 + chlorine, ClCl ⇌ Oc1ccncc1Cl + hydrogen chloride, Cl | chlorination of the aromatic ring | -124.9 | -122.3 |
| Oc1ccncc1 + nitric acid, O[N+](=O)[O-] ⇌ O=[N+]([O-])c1cc(O)ccn1 + water, O | nitration of the aromatic ring with nitric acid | -120.2 | -114.7 |
| Oc1ccncc1 + chlorine, ClCl ⇌ Oc1ccnc(Cl)c1 + hydrogen chloride, Cl | chlorination of the aromatic ring | -128.5 | -126.5 |
| FC(F)CSCc1ccc(C(F)(F)F)cc1 + methane, C ⇌ CCSCc1ccc(C(F)(F)F)cc1 + FCF | exchange of groups with methane | 36.6 | 27.1 |
| FC(F)CSCc1ccc(C(F)(F)F)cc1 + chlorine, ClCl ⇌ FC(F)CSC(Cl)c1ccc(C(F)(F)F)cc1 + hydrogen chloride, Cl | chlorination of a saturated carbon | -111.3 | -109.2 |
| FC(F)CSCc1ccc(C(F)(F)F)cc1 + chlorine, ClCl ⇌ FC(F)(Cl)CSCc1ccc(C(F)(F)F)cc1 + hydrogen chloride, Cl | chlorination of a saturated carbon | -121.8 | -117.0 |
| FC(F)CSCc1ccc(C(F)(F)F)cc1 + nitric acid, O[N+](=O)[O-] ⇌ O=[N+]([O-])c1cc(CSCC(F)F)ccc1C(F)(F)F + water, O | nitration of the aromatic ring with nitric acid | -91.4 | -83.2 |
| FC(F)CSCc1ccc(C(F)(F)F)cc1 + chlorine, ClCl ⇌ FC(F)CSCc1ccc(C(F)(F)F)c(Cl)c1 + hydrogen chloride, Cl | chlorination of the aromatic ring | -109.0 | -105.1 |
| FC(F)CSCc1ccc(C(F)(F)F)cc1 + methane, C ⇌ CSCC(F)F + Cc1ccc(C(F)(F)F)cc1 | exchange of groups with methane | 16.9 | 0.1 |
| FC(F)CSCc1ccc(C(F)(F)F)cc1 + chlorine, ClCl ⇌ FC(F)CSCc1ccc(C(F)(F)F)cc1Cl + hydrogen chloride, Cl | chlorination of the aromatic ring | -119.3 | -115.7 |
| FC(F)CSCc1ccc(C(F)(F)F)cc1 + nitric acid, O[N+](=O)[O-] ⇌ O=[N+]([O-])c1cc(C(F)(F)F)ccc1CSCC(F)F + water, O | nitration of the aromatic ring with nitric acid | -108.5 | -100.7 |
| N#CCNC(=O)NCCO + water, O ⇌ N#CCNC(=O)O + ethanolamine, NCCO | hydrolysis of the C(=O)-N bond | 18.2 | 11.6 |
| N#CCNC(=O)NCCO + water, O ⇌ NC(=O)CNC(=O)NCCO | addition of water to the C≡N bond | -92.3 | -43.0 |
| N#CCNC(=O)NCCO ⇌ N#CCNC(=O)NCC=O + hydrogen, [H][H] | loss of hydrogen from the alcohol | 75.7 | 38.3 |
| N#CCNC(=O)NCCO + water, O ⇌ N#CCN + O=C(O)NCCO | hydrolysis of the C(=O)-N bond | 6.5 | 1.0 |
| N#CCNC(=O)NCCO + methane, C ⇌ hydrogen cyanide, C#N + CCNC(=O)NCCO | exchange of groups with methane | 22.0 | 19.9 |
| N#CCNC(=O)NCCO ⇌ C=CNC(=O)NCC#N + water, O | loss of water | 30.1 | -18.3 |
| N#CCNC(=O)NCCO + chlorine, ClCl ⇌ N#CC(Cl)NC(=O)NCCO + hydrogen chloride, Cl | chlorination of a saturated carbon | -108.4 | -107.9 |
| N#CCNC(=O)NCCO + methane, C ⇌ CCNC(=O)NCC#N + methanol, CO | exchange of groups with methane | 31.1 | 20.4 |
| C=Cc1cc(S(C)(=O)=O)nc(C(C)(C)C)n1 + water, O ⇌ CC(C)(C)c1nc(CCO)cc(S(C)(=O)=O)n1 | addition of water to the C=C bond | -37.3 | 11.5 |
| C=Cc1cc(S(C)(=O)=O)nc(C(C)(C)C)n1 + hydrogen bromide, Br ⇌ CC(Br)c1cc(S(C)(=O)=O)nc(C(C)(C)C)n1 | addition of hydrogen bromide to the C=C bond | -64.1 | -18.1 |
| C=Cc1cc(S(C)(=O)=O)nc(C(C)(C)C)n1 + methane, C ⇌ C=Cc1cc(S(C)(=O)=O)nc(C)n1 + isobutane, CC(C)C | exchange of groups with methane | 19.1 | 7.1 |
| C=Cc1cc(S(C)(=O)=O)nc(C(C)(C)C)n1 + nitric acid, O[N+](=O)[O-] ⇌ C=Cc1nc(C(C)(C)C)nc(S(C)(=O)=O)c1[N+](=O)[O-] + water, O | nitration of the aromatic ring with nitric acid | -72.6 | -65.0 |
| C=Cc1cc(S(C)(=O)=O)nc(C(C)(C)C)n1 + water, O ⇌ CC(O)c1cc(S(C)(=O)=O)nc(C(C)(C)C)n1 | addition of water to the C=C bond | -46.0 | 1.8 |
| C=Cc1cc(S(C)(=O)=O)nc(C(C)(C)C)n1 + hydrogen bromide, Br ⇌ CC(C)(C)c1nc(CCBr)cc(S(C)(=O)=O)n1 | addition of hydrogen bromide to the C=C bond | -64.9 | -17.4 |
| C=Cc1cc(S(C)(=O)=O)nc(C(C)(C)C)n1 + hydrogen chloride, Cl ⇌ CC(C)(C)c1nc(CCCl)cc(S(C)(=O)=O)n1 | addition of hydrogen chloride to the C=C bond | -54.6 | -8.6 |
| C=Cc1cc(S(C)(=O)=O)nc(C(C)(C)C)n1 + chlorine, ClCl ⇌ C=Cc1nc(C(C)(C)C)nc(S(C)(=O)=O)c1Cl + hydrogen chloride, Cl | chlorination of the aromatic ring | -97.8 | -94.3 |
| O=[N+]([O-])C=C(O)COc1ccccc1 + chlorine, ClCl ⇌ O=[N+]([O-])C=C(O)COc1ccccc1Cl + hydrogen chloride, Cl | chlorination of the aromatic ring | -116.2 | -113.2 |
| O=[N+]([O-])C=C(O)COc1ccccc1 + nitric acid, O[N+](=O)[O-] ⇌ O=[N+]([O-])C=C(O)COc1ccccc1[N+](=O)[O-] + water, O | nitration of the aromatic ring with nitric acid | -103.3 | -96.4 |
| O=[N+]([O-])C=C(O)COc1ccccc1 + nitric acid, O[N+](=O)[O-] ⇌ O=[N+]([O-])C=C(O)COc1ccc([N+](=O)[O-])cc1 + water, O | nitration of the aromatic ring with nitric acid | -126.7 | -120.2 |
| O=[N+]([O-])C=C(O)COc1ccccc1 + chlorine, ClCl ⇌ O=[N+]([O-])C=C(O)COc1ccc(Cl)cc1 + hydrogen chloride, Cl | chlorination of the aromatic ring | -119.5 | -117.0 |
| O=[N+]([O-])C=C(O)COc1ccccc1 + bromine, BrBr ⇌ O=[N+]([O-])C(Br)C(O)(Br)COc1ccccc1 | addition of bromine to the C=C bond | -63.5 | -13.6 |
| O=[N+]([O-])C=C(O)COc1ccccc1 + hydrogen bromide, Br ⇌ O=[N+]([O-])CC(O)(Br)COc1ccccc1 | addition of hydrogen bromide to the C=C bond | -38.6 | 7.1 |
| O=[N+]([O-])C=C(O)COc1ccccc1 + methane, C ⇌ CC(O)=C[N+](=O)[O-] + anisole, COc1ccccc1 | exchange of groups with methane | 7.2 | -3.2 |
| O=[N+]([O-])C=C(O)COc1ccccc1 + hydrogen, [H][H] ⇌ O=[N+]([O-])CC(O)COc1ccccc1 | hydrogenation of the C=C bond | -87.3 | -53.4 |
| C#Cc1cc2cccc(N(C)C)c2[nH]1 + nitric acid, O[N+](=O)[O-] ⇌ C#Cc1cc2ccc([N+](=O)[O-])c(N(C)C)c2[nH]1 + water, O | nitration of the aromatic ring with nitric acid | -112.3 | -106.8 |
| C#Cc1cc2cccc(N(C)C)c2[nH]1 + nitric acid, O[N+](=O)[O-] ⇌ C#Cc1cc2cc([N+](=O)[O-])cc(N(C)C)c2[nH]1 + water, O | nitration of the aromatic ring with nitric acid | -136.5 | -130.5 |
| C#Cc1cc2cccc(N(C)C)c2[nH]1 + chlorine, ClCl ⇌ C#Cc1cc2ccc(Cl)c(N(C)C)c2[nH]1 + hydrogen chloride, Cl | chlorination of the aromatic ring | -114.1 | -113.5 |
| C#Cc1cc2cccc(N(C)C)c2[nH]1 + chlorine, ClCl ⇌ C#Cc1cc2c(Cl)ccc(N(C)C)c2[nH]1 + hydrogen chloride, Cl | chlorination of the aromatic ring | -125.4 | -123.5 |
| C#Cc1cc2cccc(N(C)C)c2[nH]1 + chlorine, ClCl ⇌ C#Cc1cc2cccc(N(C)CCl)c2[nH]1 + hydrogen chloride, Cl | chlorination of a saturated carbon | -137.7 | -135.4 |
| C#Cc1cc2cccc(N(C)C)c2[nH]1 + methane, C ⇌ acetylene, C#C + Cc1cc2cccc(N(C)C)c2[nH]1 | exchange of groups with methane | 30.7 | 29.5 |
| C#Cc1cc2cccc(N(C)C)c2[nH]1 + hydrogen, [H][H] ⇌ C=Cc1cc2cccc(N(C)C)c2[nH]1 | hydrogenation of the C#C bond to C=C | -178.7 | -141.6 |
| NC1C=N1 + hydrogen, [H][H] ⇌ NC1CN1 | hydrogenation of the C=N bond | -139.8 | -101.9 |
| NC1C=N1 + chlorine, ClCl ⇌ NC1(Cl)C=N1 + hydrogen chloride, Cl | chlorination of a saturated carbon | -124.9 | -122.8 |